**Bond dissociation enthalpies (calculated, gas phase, 298.15 K, from a machine-learned potential, ±0.6 kcal/mol)**

CC(=O)Nc1ccc2ccc(C(C)(C)C)cc2n1

bond	radicals formed	bond dissociation enthalpy (kcal/mol)
C-C	[CH3] (methyl radical) + CC(C)(C)c1ccc2ccc(N[C]=O)nc2c1	88.3
C-N	C[C]=O (acetyl radical) + CC(C)(C)c1ccc2ccc([NH])nc2c1	86.9
C-N	CC([NH])=O + CC(C)(C)c1ccc2cc[c]nc2c1	110.0
C-C	CC(=O)Nc1ccc2cc[c]cc2n1 + C[C](C)C (tert-butyl radical)	99.0
C-C	C[C](C)c1ccc2ccc(NC(C)=O)nc2c1 + [CH3] (methyl radical)	75.5
C-H	[CH2]C(=O)Nc1ccc2ccc(C(C)(C)C)cc2n1 + [H] (hydrogen atom)	97.8
N-H	CC(=O)[N]c1ccc2ccc(C(C)(C)C)cc2n1 + [H] (hydrogen atom)	101.3
C-H	CC(=O)Nc1[c]cc2ccc(C(C)(C)C)cc2n1 + [H] (hydrogen atom)	114.0
C-H	CC(=O)Nc1c[c]c2ccc(C(C)(C)C)cc2n1 + [H] (hydrogen atom)	112.7
C-H	CC(=O)Nc1ccc2[c]cc(C(C)(C)C)cc2n1 + [H] (hydrogen atom)	112.7
C-H	CC(=O)Nc1ccc2c[c]c(C(C)(C)C)cc2n1 + [H] (hydrogen atom)	111.7
C-H	[CH2]C(C)(C)c1ccc2ccc(NC(C)=O)nc2c1 + [H] (hydrogen atom)	102.2
C-H	CC(=O)Nc1ccc2ccc(C(C)(C)C)[c]c2n1 + [H] (hydrogen atom)	113.5

CC(=O)c1cccnc1 (3-acetylpyridine)

bond	radicals formed	bond dissociation enthalpy (kcal/mol)
C-C	[CH3] (methyl radical) + O=[C]c1cccnc1	85.7
C-C	C[C]=O (acetyl radical) + [c]1cccnc1	97.8
C-H	[CH2]C(=O)c1cccnc1 + [H] (hydrogen atom)	96.6
C-H	CC(=O)c1[c]ccnc1 + [H] (hydrogen atom)	111.8
C-H	CC(=O)c1c[c]cnc1 + [H] (hydrogen atom)	113.3
C-H	CC(=O)c1cc[c]nc1 + [H] (hydrogen atom)	107.6
C-H	CC(=O)c1[c]nccc1 + [H] (hydrogen atom)	106.2

N#Cc1ccc(C2C3C(CCO)C23)cc1

bond	radicals formed	bond dissociation enthalpy (kcal/mol)
C-C	[C]#N + OCCC1C2C(c3cc[c]cc3)C12	135.0
C-C	N#Cc1cc[c]cc1 + OCCC1C2[CH]C21	105.2
C-C	N#Cc1ccc(C2C3[CH]C32)cc1 + [CH2]CO	91.4
C-C	[CH2]C1C2C(c3ccc(C#N)cc3)C12 + [CH2]O	83.3
C-O	[CH2]CC1C2C(c3ccc(C#N)cc3)C12 + [OH] (hydroxyl radical)	94.0
C-H	N#Cc1[c]cc(C2C3C(CCO)C23)cc1 + [H] (hydrogen atom)	114.4
C-H	N#Cc1c[c]c(C2C3C(CCO)C23)cc1 + [H] (hydrogen atom)	113.2
C-H	N#Cc1ccc([C]2C3C(CCO)C23)cc1 + [H] (hydrogen atom)	89.7
C-H	N#Cc1ccc(C2[C]3C(CCO)C32)cc1 + [H] (hydrogen atom)	112.8
C-H	N#Cc1ccc(C2C3[C](CCO)C32)cc1 + [H] (hydrogen atom)	100.1
C-H	N#Cc1ccc(C2C3C([CH]CO)C23)cc1 + [H] (hydrogen atom)	99.0
C-H	N#Cc1ccc(C2C3C(C[CH]O)C23)cc1 + [H] (hydrogen atom)	94.8
O-H	N#Cc1ccc(C2C3C(CC[O])C23)cc1 + [H] (hydrogen atom)	104.8

CC(=O)Oc1ccc([N+](=O)[O-])nc1

bond	radicals formed	bond dissociation enthalpy (kcal/mol)
C-C	[CH3] (methyl radical) + O=[C]Oc1ccc([N+](=O)[O-])nc1	95.2
C-O	C[C]=O (acetyl radical) + [O]c1ccc([N+](=O)[O-])nc1	79.1
C-O	CC([O])=O + O=[N+]([O-])c1cc[c]cn1	100.5
C-H	[CH2]C(=O)Oc1ccc([N+](=O)[O-])nc1 + [H] (hydrogen atom)	98.6
C-H	CC(=O)Oc1[c]cc([N+](=O)[O-])nc1 + [H] (hydrogen atom)	113.7
C-H	CC(=O)Oc1c[c]c([N+](=O)[O-])nc1 + [H] (hydrogen atom)	115.1
C-H	CC(=O)Oc1[c]nc([N+](=O)[O-])cc1 + [H] (hydrogen atom)	109.7
C-N	CC(=O)Oc1cc[c]nc1 + O=[N+][O-]	66.9

C=C(C)C(Cl)CC

bond	radicals formed	bond dissociation enthalpy (kcal/mol)
C-C	C=[C]C(Cl)CC + [CH3] (methyl radical)	99.7
C-C	C=[C]C + CC[CH]Cl	96.7
C-Cl	C=C(C)[CH]CC + [Cl] (chlorine atom)	73.1
C-C	C=C(C)[CH]Cl + [CH2]C (ethyl radical)	75.6
C-C	[CH2]C(Cl)C(=C)C + [CH3] (methyl radical)	90.1
C-H	[CH]=C(C)C(Cl)CC + [H] (hydrogen atom)	112.4
C-H	[CH2]C(=C)C(Cl)CC + [H] (hydrogen atom)	89.6
C-H	C=C(C)[C](Cl)CC + [H] (hydrogen atom)	85.3
C-H	C=C(C)C(Cl)[CH]C + [H] (hydrogen atom)	98.0
C-H	[CH2]CC(Cl)C(=C)C + [H] (hydrogen atom)	101.6

CCNS(=O)(=O)c1cccc(-c2ccccc2)c1

bond	radicals formed	bond dissociation enthalpy (kcal/mol)
C-C	[CH3] (methyl radical) + [CH2]NS(=O)(=O)c1cccc(-c2ccccc2)c1	85.8
C-N	[CH2]C (ethyl radical) + [NH]S(=O)(=O)c1cccc(-c2ccccc2)c1	89.6
N-S	CC[NH] + O=[S](=O)c1cccc(-c2ccccc2)c1	74.5
C-S	CCN[S](=O)=O + [c]1cccc(-c2ccccc2)c1	85.1
C-C	CCNS(=O)(=O)c1c[c]ccc1 + [c]1ccccc1 (phenyl radical)	118.7
C-H	[CH2]CNS(=O)(=O)c1cccc(-c2ccccc2)c1 + [H] (hydrogen atom)	102.2
C-H	C[CH]NS(=O)(=O)c1cccc(-c2ccccc2)c1 + [H] (hydrogen atom)	94.4
N-H	CC[N]S(=O)(=O)c1cccc(-c2ccccc2)c1 + [H] (hydrogen atom)	102.7
C-H	CCNS(=O)(=O)c1[c]ccc(-c2ccccc2)c1 + [H] (hydrogen atom)	114.7
C-H	CCNS(=O)(=O)c1c[c]cc(-c2ccccc2)c1 + [H] (hydrogen atom)	113.0
C-H	CCNS(=O)(=O)c1cc[c]c(-c2ccccc2)c1 + [H] (hydrogen atom)	112.9
C-H	CCNS(=O)(=O)c1cccc(-c2[c]cccc2)c1 + [H] (hydrogen atom)	112.8
C-H	CCNS(=O)(=O)c1cccc(-c2c[c]ccc2)c1 + [H] (hydrogen atom)	112.7
C-H	CCNS(=O)(=O)c1cccc(-c2cc[c]cc2)c1 + [H] (hydrogen atom)	113.1
C-H	CCNS(=O)(=O)c1[c]c(-c2ccccc2)ccc1 + [H] (hydrogen atom)	113.9

O=C(O)CCC(O)Br

bond	radicals formed	bond dissociation enthalpy (kcal/mol)
C-O	O=[C]CCC(O)Br + [OH] (hydroxyl radical)	110.6
C-C	O=[C]O + [CH2]CC(O)Br	94.1
C-C	[CH2]C(=O)O + [CH2]C(O)Br	85.8
C-C	[CH2]CC(=O)O + O[CH]Br	90.0
C-O	O=C(O)CC[CH]Br + [OH] (hydroxyl radical)	97.5
C-Br	O=C(O)CC[CH]O + [Br] (bromine atom)	67.9
O-H	[O]C(=O)CCC(O)Br + [H] (hydrogen atom)	111.1
C-H	O=C(O)[CH]CC(O)Br + [H] (hydrogen atom)	94.6
C-H	O=C(O)C[CH]C(O)Br + [H] (hydrogen atom)	98.0
C-H	O=C(O)CC[C](O)Br + [H] (hydrogen atom)	94.9
O-H	[O]C(Br)CCC(=O)O + [H] (hydrogen atom)	105.8

O=C1NCC1c1ccc(C(F)(F)F)cc1

bond	radicals formed	bond dissociation enthalpy (kcal/mol)
C-C	O=C1[CH]CN1 + FC(F)(F)c1cc[c]cc1	103.9
C-C	O=C1NCC1c1cc[c]cc1 + F[C](F)F	110.8
C-F	O=C1NCC1c1ccc([C](F)F)cc1 + [F] (fluorine atom)	119.3
N-H	O=C1[N]CC1c1ccc(C(F)(F)F)cc1 + [H] (hydrogen atom)	108.7
C-H	O=C1N[CH]C1c1ccc(C(F)(F)F)cc1 + [H] (hydrogen atom)	98.0
C-H	O=C1NC[C]1c1ccc(C(F)(F)F)cc1 + [H] (hydrogen atom)	86.8
C-H	O=C1NCC1c1[c]cc(C(F)(F)F)cc1 + [H] (hydrogen atom)	112.8
C-H	O=C1NCC1c1c[c]c(C(F)(F)F)cc1 + [H] (hydrogen atom)	114.0